Distorted molecules, calculated positions (Å) and forces (kcal/mol/Å, ±0.2). Atoms in the order of the SMILES, hydrogens last

O=C(O)[C@H]1C(=O)NC(=O)[C@@H]1c1cccs1

Energy above the relaxed shape: 191.7 kcal/mol

22
positions, forces
O 1.724 -0.349 -2.099 9.5 -45.9 -55.7
C 2.081 0.158 -1.129 65.8 123.5 76.1
O 3.427 0.854 -0.891 -45.2 -150.6 -165.6
C 1.108 0.686 -0.067 110.6 -54.5 50.0
C 1.362 2.097 0.395 -29.5 60.2 105.5
O 2.347 2.637 0.941 -13.3 -35.6 -55.9
N 0.096 2.568 0.721 -49.7 -22.3 -32.7
C -1.112 1.731 0.189 735.6 -197.2 -28.3
O -2.061 2.057 0.202 -650.3 198.3 10.7
C -0.208 0.480 -0.471 -200.7 14.6 -50.1
C -1.054 -0.737 0.007 53.6 -1.0 -5.1
C -1.396 -1.830 -0.751 26.7 44.9 -108.6
C -1.768 -2.941 0.034 -67.7 -143.3 -297.8
C -1.868 -2.610 1.169 -42.5 14.7 418.0
S -1.219 -1.178 1.779 8.2 41.5 -58.9
H 3.353 1.334 -0.172 -15.5 88.6 136.1
H 1.321 0.062 0.905 -5.7 24.6 -35.4
H -0.265 3.447 1.074 29.9 4.8 3.1
H -0.419 0.660 -1.652 15.5 -16.1 62.2
H -1.343 -1.735 -2.045 -1.4 -12.3 97.3
H -2.404 -3.920 -0.315 49.2 57.1 9.4
H -2.282 -3.115 2.204 17.1 6.0 -74.4

Bond to hydrogen, length, relaxed length, force on H away from its neighbour:
O3–H16 0.868 0.975 163.1
C4–H17 1.175 1.095 -43.4
N7–H18 1.014 1.008 -5.4
C10–H19 1.213 1.092 -65.6
C12–H20 1.299 1.080 -97.9
C13–H21 1.218 1.078 -74.2
C14–H22 1.224 1.076 -71.2

CS(=O)(=O)/C=C\CBr

Energy above the relaxed shape: 8.2 kcal/mol

15
positions, forces
C -1.259 -1.334 -0.814 -21.6 15.3 44.2
S -1.089 0.442 -0.901 -42.4 -22.5 76.8
O -0.073 0.709 -1.817 40.3 20.5 -54.3
O -2.410 1.009 -0.954 12.3 -0.4 -10.3
C -0.476 0.870 0.754 -110.8 2.5 -24.6
C 0.735 0.797 1.160 90.4 -6.2 11.9
C 1.950 0.353 0.371 -0.4 14.4 2.3
Br 2.482 -1.431 0.960 -1.6 -0.8 0.5
H -0.294 -1.751 -0.556 4.2 -3.6 -4.7
H -1.638 -1.635 -1.770 -3.6 -7.7 -9.5
H -1.990 -1.539 0.033 18.9 3.0 -28.8
H -1.348 1.167 1.402 27.5 -5.3 -15.4
H 0.971 1.101 2.158 -1.0 0.9 12.7
H 2.839 0.990 0.586 -19.8 -10.7 -6.6
H 1.723 0.285 -0.692 7.6 0.7 5.8

Bond to hydrogen, length, relaxed length, force on H away from its neighbour:
C1–H9 1.082 1.087 4.0
C1–H10 1.072 1.088 11.9
C1–H11 1.137 1.086 -34.1
C5–H12 1.126 1.081 -31.5
C6–H13 1.070 1.084 11.9
C7–H14 1.115 1.085 -23.2
C7–H15 1.089 1.081 -7.3